# Conformers (calculated, gas phase, atoms numbered as in the SMILES, hydrogens last, ±0.1 kcal/mol)

## N#C[C@H]1CCC(=O)[C@@H](C(=O)O)C1

conformer	shape	energy above the lowest (kcal/mol)
1	C6-C8-C9-O10 97°; C8-C9-O11-H19 176°	0.00
2	C6-C8-C9-O10 180°; C8-C9-O11-H19 1°; hydrogen bond O11-H···O7 1.72 Å	0.20
3	C6-C8-C9-O10 -98°; C8-C9-O11-H19 -177°	0.75
4	C6-C8-C9-O10 154°; C8-C9-O11-H19 10°; hydrogen bond O11-H···O7 1.74 Å	2.77

## N#C[C@H]1CCC(=O)[C@H](C(N)=O)C1

conformer	shape	energy above the lowest (kcal/mol)
1	C6-C8-C9-N10 58°; C8-C9-N10-H19 -178°	0.00
2	C6-C8-C9-N10 23°; C8-C9-N10-H19 -177°; hydrogen bond N10-H···O7 1.93 Å	0.14
3	C6-C8-C9-N10 52°; C8-C9-N10-H19 -20°; hydrogen bond N10-H···O7 2.06 Å	3.27

## N#C[C@H]1CCC(=O)[C@@H](C(N)=O)C1

conformer	shape	energy above the lowest (kcal/mol)
1	C6-C8-C9-N10 9°; C8-C9-N10-H19 -179°; hydrogen bond N10-H···O7 1.92 Å	0.00
2	C6-C8-C9-N10 -34°; C8-C9-N10-H19 -172°; hydrogen bond N10-H···O7 2.23 Å	1.41
3	C6-C8-C9-N10 -58°; C8-C9-N10-H19 17°; hydrogen bond N10-H···O7 2.18 Å	2.49

## N#C[C@H]1CCC(=O)[C@H](Cc2ccccc2)C1

conformer	shape	energy above the lowest (kcal/mol)
1	C6-C8-C9-C10 175°; C8-C9-C10-C11 108°	0.00
2	C6-C8-C9-C10 -82°; C8-C9-C10-C11 -100°	0.45
3	C6-C8-C9-C10 75°; C8-C9-C10-C11 79°	0.65
4	C6-C8-C9-C10 -68°; C8-C9-C10-C11 -93°	2.61
5	C6-C8-C9-C10 57°; C8-C9-C10-C11 -107°	3.20

## N#C[C@H]1CCC(=O)[C@@H](Cc2ccccc2)C1

conformer	shape	energy above the lowest (kcal/mol)
1	C6-C8-C9-C10 -173°; C8-C9-C10-C11 76°	0.00
2	C6-C8-C9-C10 -79°; C8-C9-C10-C11 -87°	0.65
3	C6-C8-C9-C10 81°; C8-C9-C10-C11 -82°	0.72
4	C6-C8-C9-C10 83°; C8-C9-C10-C11 -80°	0.75
5	C6-C8-C9-C10 -175°; C8-C9-C10-C11 68°	0.82

## N#C[C@H]1CCC(=O)[C@H](Cl)C1

conformer	shape	energy above the lowest (kcal/mol)
1	differs in other angles	0.00
2	differs in other angles	0.92
3	differs in other angles	4.04

18
N#C[C@H]1CCC(=O)[C@H](Cl)C1 conformer 1, 0.00 kcal/mol
N -1.372 -0.727 -3.320
C -0.870 -0.332 -2.357
C -0.244 0.142 -1.122
C -1.303 0.386 -0.040
C -0.654 0.896 1.250
C 0.431 -0.048 1.705
O 0.478 -0.538 2.808
C 1.465 -0.414 0.647
Cl 2.477 1.038 0.347
C 0.800 -0.872 -0.642
H 0.260 1.084 -1.351
H -1.832 -0.549 0.151
H -2.039 1.106 -0.396
H -1.382 0.995 2.051
H -0.202 1.872 1.068
H 2.127 -1.171 1.053
H 0.304 -1.826 -0.445
H 1.556 -1.042 -1.407

18
N#C[C@H]1CCC(=O)[C@H](Cl)C1 conformer 2, 0.92 kcal/mol
N 0.182 2.653 1.493
C -0.151 1.552 1.375
C -0.552 0.154 1.167
C -1.472 0.044 -0.054
C -0.723 0.387 -1.343
C 0.511 -0.477 -1.489
O 0.714 -1.183 -2.443
C 1.446 -0.390 -0.286
Cl 2.850 -1.447 -0.464
C 0.686 -0.736 0.994
H -1.091 -0.164 2.061
H -1.839 -0.983 -0.104
H -2.335 0.697 0.063
H -1.348 0.237 -2.220
H -0.414 1.436 -1.312
H 1.820 0.633 -0.224
H 0.361 -1.776 0.940
H 1.355 -0.638 1.846

18
N#C[C@H]1CCC(=O)[C@H](Cl)C1 conformer 3, 4.04 kcal/mol
N -2.266 2.645 0.147
C -1.813 1.591 -0.002
C -1.207 0.269 -0.179
C -0.155 0.293 -1.314
C 1.262 0.473 -0.779
C 1.642 -0.631 0.180
O 2.773 -1.017 0.343
C 0.487 -1.212 0.995
Cl -0.114 -2.672 0.142
C -0.619 -0.194 1.171
H -2.006 -0.414 -0.465
H -0.216 -0.649 -1.855
H -0.392 1.087 -2.019
H 1.342 1.417 -0.232
H 2.000 0.503 -1.578
H 0.877 -1.562 1.946
H -0.186 0.663 1.693
H -1.409 -0.590 1.806